Calculated isomers (gas phase, 298.15 K, ±1.1 kJ/mol)

C15H20FNO2S2:

isomer: enthalpy above the lowest of these (kJ/mol)
CN(c1ccc(F)cc1)[C@]12CCS[C@@H]1CC[C@@H]2S(C)(=O)=O: 49
CN(c1ccc(F)cc1)[C@]12CCS[C@@H]1CC[C@H]2S(C)(=O)=O: 39
CN(c1ccc(F)cc1)[C@]12CCS[C@H]1CC[C@@H]2S(C)(=O)=O: 2
CN(c1ccc(F)cc1)[C@]12CCS[C@H]1CC[C@H]2S(C)(=O)=O: 0

C11H12ClN:

C=CCN/C=C\c1ccc(Cl)cc1: 2
C=CCN/C=C/c1ccc(Cl)cc1: 0